## Electron affinities of radicals, calculated (gas phase, 298.15 K, ±0.5 kcal/mol)

{"radical": "COC(=O)c1cocc1[NH]", "anion": "COC(=O)c1cocc1[NH-]", "electron_affinity_kcal_per_mol": 33.3}
{"radical": "CSC1=NC=C[N]1", "anion": "CSc1ncc[n-]1", "electron_affinity_kcal_per_mol": 55.5}
{"radical": "CCCC=CC(=O)[CH]C=O", "anion": "CCCC=CC(=O)[CH-]C=O", "electron_affinity_kcal_per_mol": 67.5}
{"radical": "C[Si](C)(C)c1cccc(OP([O])(=O)O)c1", "anion": "C[Si](C)(C)c1cccc(OP(=O)([O-])O)c1", "electron_affinity_kcal_per_mol": 107.3}
{"radical": "COP([O])(=O)OCCO", "anion": "COP(=O)([O-])OCCO", "electron_affinity_kcal_per_mol": 107.8}